**Computed geometry (gas phase, Å, at the energy minimum)**

**N[C@H]1NC(=O)[C@@H]1[C@@H]1CO1, C5H8N2O2**

Rotational constants (GHz): 2.534, 1.466, 1.076

17
C5H8N2O2
N -1.92 1.10 -1.22
C -1.14 0.07 -0.61
N -0.46 -0.92 -1.47
C 0.79 -0.69 -0.96
O 1.85 -1.23 -1.11
C 0.27 0.49 -0.12
C 0.50 0.42 1.36
C 1.63 -0.32 1.92
O 0.31 -0.87 1.94
H -1.45 1.49 -2.03
H -2.82 0.75 -1.52
H -1.72 -0.40 0.18
H -0.81 -1.75 -1.93
H 0.57 1.46 -0.51
H 0.07 1.23 1.94
H 2.01 -0.03 2.90
H 2.32 -0.81 1.25

**BrCc1ccccc1, C7H7Br**

Rotational constants (GHz): 3.889, 0.671, 0.630

15
C7H7Br
Br -2.84 1.80 0.31
C -0.90 1.98 0.07
C -0.24 0.65 0.02
C 0.21 0.04 1.19
C 0.81 -1.21 1.14
C 0.97 -1.86 -0.08
C 0.53 -1.26 -1.25
C -0.08 -0.00 -1.20
H -0.57 2.58 0.92
H -0.78 2.54 -0.85
H 0.08 0.54 2.13
H 1.16 -1.68 2.05
H 1.44 -2.84 -0.12
H 0.65 -1.76 -2.20
H -0.43 0.46 -2.11

**FC(F)(F)c1ccc(C2=C[C@H]2Br)cc1, C10H6BrF3**

Rotational constants (GHz): 1.468, 0.175, 0.164

20
C10H6BrF3
F -0.08 -1.55 3.79
C -0.54 -2.11 2.66
F 0.11 -3.27 2.51
F -1.83 -2.41 2.89
C -0.37 -1.21 1.48
C -1.37 -0.29 1.17
C -1.20 0.57 0.10
C -0.03 0.52 -0.66
C 0.17 1.41 -1.78
C -0.18 2.42 -2.54
C 1.12 1.80 -2.83
Br 2.78 2.71 -2.33
C 0.97 -0.40 -0.34
C 0.80 -1.26 0.73
H -2.28 -0.26 1.75
H -1.97 1.29 -0.15
H -0.85 3.22 -2.79
H 1.32 1.21 -3.71
H 1.88 -0.42 -0.93
H 1.57 -1.98 0.99